Bonds broken and formed (calculated, isolated molecules, 298.15 K, bond dissociation enthalpies in kJ/mol, machine-learned potential, ±1.9 kJ/mol)

CC1NC(=O)C1F + C (methane) → CC (ethane) + O=C1NCC1F; broken C-C in CC1NC(=O)C1F 377, C-H in C (methane) 438; formed C-C in CC (ethane) 377, C-H in O=C1NCC1F 410; ΔH 815 - 787 = 28 kJ/mol

CCC1CC(=O)N1 + O (water) → CO (methanol) + CC1CC(=O)N1; broken C-C in CCC1CC(=O)N1 375, O-H in O (water) 496; formed C-O in CO (methanol) 384, C-H in CC1CC(=O)N1 424; ΔH 871 - 808 = 63 kJ/mol